Effects of one substituent, computed (gas phase, 298.15 K, ±0.5 kcal/mol)

Bond dissociation enthalpy:

| substituent | molecule | product | bond dissociation enthalpy (kcal/mol) |
| --- | --- | --- | --- |
| hydroxymethyl | CCc1cccc(OCCO)c1 | CCc1[c]c(OCCO)ccc1 + [H] | 112.6 |
| ethynyl | C#CCOc1cccc(CC)c1 | C#CCOc1[c]c(CC)ccc1 + [H] | 112.3 |
| acetyl | CCc1cccc(OCC(C)=O)c1 | CCc1[c]c(OCC(C)=O)ccc1 + [H] | 112.4 |
| mercapto | CCc1cccc(OCS)c1 | CCc1[c]c(OCS)ccc1 + [H] | 111.7 |
| carboxy | CCc1cccc(OCC(=O)O)c1 | CCc1[c]c(OCC(=O)O)ccc1 + [H] | 112.2 |
| H | CCc1cccc(OC)c1 | CCc1[c]c(OC)ccc1 + [H] | 112.4 |
| hydroxy | CCc1cccc(OCO)c1 | CCc1[c]c(OCO)ccc1 + [H] | 113.1 |
| cyclopropyl | CCc1cccc(OCC2CC2)c1 | CCc1[c]c(OCC2CC2)ccc1 + [H] | 112.3 |
| ethyl | CCCOc1cccc(CC)c1 | CCCOc1[c]c(CC)ccc1 + [H] | 112.5 |
| aminomethyl | CCc1cccc(OCCN)c1 | CCc1[c]c(OCCN)ccc1 + [H] | 112.5 |
| isopropyl | CCc1cccc(OCC(C)C)c1 | CCc1[c]c(OCC(C)C)ccc1 + [H] | 112.5 |
| methoxy | CCc1cccc(OCOC)c1 | CCc1[c]c(OCOC)ccc1 + [H] | 112.9 |

| substituent | molecule | product | bond dissociation enthalpy (kcal/mol) |
| --- | --- | --- | --- |
| fluoro | CC(C)(F)C[N+](=O)[O-] | CC(C)(F)[CH][N+](=O)[O-] + [H] | 98.9 |
| cyano | CC(C)(C#N)C[N+](=O)[O-] | CC(C)(C#N)[CH][N+](=O)[O-] + [H] | 99.3 |
| phenyl | CC(C)(C[N+](=O)[O-])c1ccccc1 | CC(C)([CH][N+](=O)[O-])c1ccccc1 + [H] | 97.7 |
| vinyl | C=CC(C)(C)C[N+](=O)[O-] | C=CC(C)(C)[CH][N+](=O)[O-] + [H] | 98.3 |
| hydroxy | CC(C)(O)C[N+](=O)[O-] | CC(C)(O)[CH][N+](=O)[O-] + [H] | 99.0 |
| methoxycarbonyl | COC(=O)C(C)(C)C[N+](=O)[O-] | COC(=O)C(C)(C)[CH][N+](=O)[O-] + [H] | 97.6 |
| bromo | CC(C)(Br)C[N+](=O)[O-] | CC(C)(Br)[CH][N+](=O)[O-] + [H] | 98.5 |
| dimethylamino | CN(C)C(C)(C)C[N+](=O)[O-] | CN(C)C(C)(C)[CH][N+](=O)[O-] + [H] | 97.7 |
| carboxy | CC(C)(C[N+](=O)[O-])C(=O)O | CC(C)([CH][N+](=O)[O-])C(=O)O + [H] | 97.9 |
| methyl | CC(C)(C)C[N+](=O)[O-] | CC(C)(C)[CH][N+](=O)[O-] + [H] | 98.3 |
| ethynyl | C#CC(C)(C)C[N+](=O)[O-] | C#CC(C)(C)[CH][N+](=O)[O-] + [H] | 99.0 |
| acetamido | CC(=O)NC(C)(C)C[N+](=O)[O-] | CC(=O)NC(C)(C)[CH][N+](=O)[O-] + [H] | 98.6 |

Proton affinity:

| substituent | molecule | product | proton affinity (kcal/mol) |
| --- | --- | --- | --- |
| cyclopropyl | COC(=O)C(=O)C1CC1 | COC(=O)C(=[OH+])C1CC1 | 202.4 |
| 4-methylphenyl | COC(=O)C(=O)c1ccc(C)cc1 | COC(=O)C(=[OH+])c1ccc(C)cc1 | 208.6 |
| methyl | COC(=O)C(C)=O | COC(=O)C(C)=[OH+] | 191.4 |
| chloro | COC(=O)C(=O)Cl | COC(=O)C(=[OH+])Cl | 177.1 |
| oxiranyl | COC(=O)C(=O)C1CO1 | COC(=O)C(=[OH+])C1CO1 | 189.1 |
| H | COC(=O)C=O | COC(=O)C=[OH+] | 178.6 |
| dimethylphosphino | COC(=O)C(=O)P(C)C | COC(=O)C(=[OH+])P(C)C | 206.1 |
| methoxycarbonyl | COC(=O)C(=O)C(=O)OC | COC(=O)C(=[OH+])C(=O)OC | 182.8 |
| 4-chlorophenyl | COC(=O)C(=O)c1ccc(Cl)cc1 | COC(=O)C(=[OH+])c1ccc(Cl)cc1 | 203.6 |
| dihydroxyboryl | COC(=O)C(=O)B(O)O | COC(=O)C(=[OH+])B(O)O | 188.1 |